Conformers, calculated (gas phase, atoms numbered as in the SMILES, hydrogens last, from a machine-learned potential, ±0.4 kJ/mol):

**COC(=O)CC(=O)C(=O)C[N+](=O)[O-]**

conformer	shape	relative energy (kJ/mol)
1	C1-O2-C3-O4 0°; O2-C3-C5-C6 -177°; C3-C5-C6-O7 -115°; C5-C6-C8-O9 26°; C6-C8-C10-N11 -173°	0.00
2	C1-O2-C3-O4 -1°; O2-C3-C5-C6 -174°; C3-C5-C6-O7 -117°; C5-C6-C8-O9 28°; C6-C8-C10-N11 -174°	0.01
3	C1-O2-C3-O4 0°; O2-C3-C5-C6 170°; C3-C5-C6-O7 110°; C5-C6-C8-O9 0°; C6-C8-C10-N11 65°	1.73
4	C1-O2-C3-O4 0°; O2-C3-C5-C6 162°; C3-C5-C6-O7 112°; C5-C6-C8-O9 2°; C6-C8-C10-N11 65°	1.75
5	C1-O2-C3-O4 -1°; O2-C3-C5-C6 -25°; C3-C5-C6-O7 114°; C5-C6-C8-O9 12°; C6-C8-C10-N11 62°	4.61

**CC#C[C@H]1CC[C@@H](CO)CC1**

conformer	shape	relative energy (kJ/mol)
1	C6-C7-C8-O9 -63°; C7-C8-O9-H23 67°; C3 on C4 axial; C8 on C7 equatorial	0.00
2	C6-C7-C8-O9 -177°; C7-C8-O9-H23 65°; C3 on C4 axial; C8 on C7 equatorial	0.52
3	C6-C7-C8-O9 62°; C7-C8-O9-H23 180°; C3 on C4 axial; C8 on C7 equatorial	2.92
4	C6-C7-C8-O9 -61°; C7-C8-O9-H23 178°; C3 on C4 equatorial; C8 on C7 axial	6.06
5	C6-C7-C8-O9 -60°; C7-C8-O9-H23 -61°; C3 on C4 equatorial; C8 on C7 axial	6.17

**Nc1ccc(CC(=O)O/N=C/CC(=O)O)cc1**

conformer	shape	relative energy (kJ/mol)
1	H18-N1-C2-C3 153°; C4-C5-C6-C7 132°; C5-C6-C7-O8 119°; C6-C7-O9-N10 -11°; C7-O9-N10-C11 147°	0.00
2	H18-N1-C2-C3 -20°; C4-C5-C6-C7 -33°; C5-C6-C7-O8 122°; C6-C7-O9-N10 -5°; C7-O9-N10-C11 146°	3.25
3	H18-N1-C2-C3 157°; C4-C5-C6-C7 105°; C5-C6-C7-O8 94°; C6-C7-O9-N10 178°; C7-O9-N10-C11 -175°	11.40
4	H18-N1-C2-C3 27°; C4-C5-C6-C7 67°; C5-C6-C7-O8 -88°; C6-C7-O9-N10 -173°; C7-O9-N10-C11 -172°	11.70
5	H18-N1-C2-C3 27°; C4-C5-C6-C7 58°; C5-C6-C7-O8 -102°; C6-C7-O9-N10 5°; C7-O9-N10-C11 -171°	12.64

**CCC(=O)/C=C(/O)c1ccc([N+](=O)[O-])cc1**

conformer	shape	relative energy (kJ/mol)
1	C1-C2-C3-O4 -1°; C2-C3-C5-C6 179°; C5-C6-O7-H23 4°; C5-C6-C8-C9 46°; C10-C11-N12-O13 179°	0.00
2	C1-C2-C3-O4 0°; C2-C3-C5-C6 -180°; C5-C6-O7-H23 180°; C5-C6-C8-C9 91°; C10-C11-N12-O13 179°	1.74
3	C1-C2-C3-O4 104°; C2-C3-C5-C6 -180°; C5-C6-O7-H23 171°; C5-C6-C8-C9 127°; C10-C11-N12-O13 -179°	4.28
4	C1-C2-C3-O4 -102°; C2-C3-C5-C6 -176°; C5-C6-O7-H23 180°; C5-C6-C8-C9 -90°; C10-C11-N12-O13 -178°	5.99
5	C1-C2-C3-O4 13°; C2-C3-C5-C6 -10°; C5-C6-O7-H23 -4°; C5-C6-C8-C9 119°; C10-C11-N12-O13 0°	6.24

**C[C@@H](CCO)c1nnno1**

conformer	shape	relative energy (kJ/mol)
1	C1-C2-C3-C4 -172°; C2-C3-C4-O5 58°; C3-C4-O5-H19 -179°; C1-C2-C6-N7 -101°	0.00
2	C1-C2-C3-C4 -59°; C2-C3-C4-O5 -55°; C3-C4-O5-H19 -176°; C1-C2-C6-N7 120°	4.76
3	C1-C2-C3-C4 -173°; C2-C3-C4-O5 -61°; C3-C4-O5-H19 -68°; C1-C2-C6-N7 102°	4.82
4	C1-C2-C3-C4 -177°; C2-C3-C4-O5 178°; C3-C4-O5-H19 178°; C1-C2-C6-N7 122°	5.79
5	C1-C2-C3-C4 -62°; C2-C3-C4-O5 -54°; C3-C4-O5-H19 -69°; C1-C2-C6-N7 123°	5.81

**C=C[C@@H](S/C=C/C#N)C(F)(F)F**

conformer	shape	relative energy (kJ/mol)
1	C1-C2-C3-S4 115°; C2-C3-S4-C5 -64°; C3-S4-C5-C6 -163°; C2-C3-C9-F10 59°	0.00
2	C1-C2-C3-S4 -115°; C2-C3-S4-C5 54°; C3-S4-C5-C6 164°; C2-C3-C9-F10 -65°	0.37
3	C1-C2-C3-S4 119°; C2-C3-S4-C5 -161°; C3-S4-C5-C6 -166°; C2-C3-C9-F10 62°	1.17
4	C1-C2-C3-S4 113°; C2-C3-S4-C5 49°; C3-S4-C5-C6 -153°; C2-C3-C9-F10 -62°	2.30
5	C1-C2-C3-S4 15°; C2-C3-S4-C5 -156°; C3-S4-C5-C6 -165°; C2-C3-C9-F10 178°	3.36